Conformers of N#C[C@@H]1CC[C@H]1[C@H]1CO1 (computed, isolated molecules, atoms numbered as in the SMILES, hydrogens last, machine-learned potential, ±0.4 kJ/mol):

conformer: shape | energy above the lowest (kJ/mol)
1: C5-C6-C7-C8 -28° | 0.00
2: C5-C6-C7-C8 -156° | 5.40
3: C5-C6-C7-C8 -40° | 7.42
4: C5-C6-C7-C8 70° | 11.52
5: C5-C6-C7-C8 -155° | 12.58

18
N#C[C@@H]1CC[C@H]1[C@H]1CO1 conformer 1, 0.00 kJ/mol
N 0.637 -3.329 1.510
C 0.243 -2.263 1.291
C -0.257 -0.939 0.960
C -1.705 -0.807 0.428
C -1.194 0.271 -0.551
C 0.232 -0.288 -0.364
C 1.386 0.657 -0.259
C 1.362 1.970 -0.899
O 1.145 1.838 0.509
H -0.084 -0.257 1.791
H -2.467 -0.527 1.149
H -2.007 -1.714 -0.091
H -1.270 1.266 -0.115
H -1.602 0.273 -1.557
H 0.449 -1.065 -1.098
H 2.353 0.204 -0.064
H 2.292 2.449 -1.174
H 0.487 2.261 -1.466

18
N#C[C@@H]1CC[C@H]1[C@H]1CO1 conformer 2, 5.40 kJ/mol
N -2.685 -1.625 -1.200
C -1.901 -0.790 -1.039
C -0.883 0.228 -0.837
C 0.091 0.559 -1.995
C 1.203 0.718 -0.937
C 0.353 -0.143 0.025
C 0.306 0.198 1.475
C -0.020 -0.809 2.483
O 1.330 -0.376 2.287
H -1.350 1.137 -0.456
H -0.159 1.409 -2.622
H 0.254 -0.319 -2.617
H 2.197 0.358 -1.182
H 1.268 1.746 -0.580
H 0.589 -1.200 -0.098
H 0.095 1.238 1.708
H -0.224 -1.823 2.163
H -0.464 -0.504 3.421

18
N#C[C@@H]1CC[C@H]1[C@H]1CO1 conformer 3, 7.42 kJ/mol
N -1.619 2.680 2.042
C -1.187 1.666 1.690
C -0.622 0.412 1.214
C 0.922 0.328 1.374
C 1.079 0.702 -0.113
C -0.420 0.393 -0.337
C -0.722 -0.955 -0.916
C 0.079 -1.558 -1.976
O 0.207 -2.004 -0.621
H -1.193 -0.419 1.623
H 1.224 -0.697 1.565
H 1.363 0.993 2.110
H 1.290 1.760 -0.255
H 1.790 0.111 -0.683
H -0.992 1.149 -0.873
H -1.760 -1.265 -0.835
H 0.938 -1.024 -2.362
H -0.379 -2.271 -2.648

18
N#C[C@@H]1CC[C@H]1[C@H]1CO1 conformer 4, 11.52 kJ/mol
N -1.097 -2.995 1.447
C -0.594 -2.157 0.827
C 0.085 -1.102 0.093
C 1.620 -0.967 0.273
C 1.440 0.565 0.279
C -0.053 0.347 0.623
C -1.083 1.241 0.005
C -1.423 1.190 -1.415
O -2.291 0.617 -0.432
H -0.187 -1.166 -0.959
H 2.243 -1.412 -0.497
H 1.925 -1.340 1.248
H 1.548 0.985 -0.721
H 2.040 1.140 0.978
H -0.191 0.316 1.704
H -1.241 2.186 0.515
H -1.807 2.077 -1.901
H -0.935 0.475 -2.065